# Computed conformers of CC(C)(C)[C@H](Br)CCN (isolated molecules, atoms numbered as in the SMILES, hydrogens last, ±0.4 kJ/mol)

conformer: shape, ΔE (kJ/mol)
1: C1-C2-C5-Br6 68°; C2-C5-C7-C8 -162°; C5-C7-C8-N9 63°; C7-C8-N9-H24 -169°, 0.00
2: C1-C2-C5-Br6 -176°; C2-C5-C7-C8 -176°; C5-C7-C8-N9 54°; C7-C8-N9-H24 -69°, 3.18
3: C1-C2-C5-Br6 -56°; C2-C5-C7-C8 -166°; C5-C7-C8-N9 177°; C7-C8-N9-H24 68°, 3.79
4: C1-C2-C5-Br6 -171°; C2-C5-C7-C8 -154°; C5-C7-C8-N9 -73°; C7-C8-N9-H24 58°, 11.17
5: C1-C2-C5-Br6 175°; C2-C5-C7-C8 61°; C5-C7-C8-N9 169°; C7-C8-N9-H24 -67°, 11.49